**Calculated geometry (gas phase, Å, at the energy minimum)**

25
C6H7N9OS2
C 1.537 -0.054 1.492
C -1.479 -0.006 0.944
N 3.199 -3.340 -0.475
H -3.701 3.186 -1.395
H -3.724 2.745 -3.125
H 0.832 -1.880 0.946
N -3.122 1.180 0.333
C -3.690 2.367 -2.110
S 4.751 -1.322 -0.275
H 2.235 1.983 2.117
N 2.489 -2.397 0.215
H 5.086 -3.527 -1.338
N 2.749 -0.143 1.045
C -2.433 1.568 -1.964
N -0.722 -0.790 1.782
C 4.386 -2.918 -0.791
S 1.031 1.432 2.291
H -0.916 -0.691 2.765
N -2.251 0.997 -0.654
N 0.593 -1.026 1.448
N -2.651 0.549 1.365
O -1.608 1.374 -2.804
N -1.191 0.250 -0.312
C 3.157 -1.281 0.403
H -4.558 1.745 -1.903
SMILES: CC(=O)n1nnc(NN/C(S)=N\c2nncs2)n1

31
C11H11N5O4
C 0.946 1.049 2.779
C -0.230 1.904 2.836
H -0.482 -5.317 -4.230
H -0.962 1.550 4.926
H 2.937 1.402 -1.804
C 1.549 1.314 -0.572
O 0.906 -1.000 -0.080
C 1.437 0.386 1.723
H -2.894 3.314 4.224
O 2.529 0.715 -1.262
H 2.334 -0.209 1.827
C -1.071 2.056 3.982
C -0.742 2.732 1.854
N -0.363 -0.338 -1.974
C 0.818 0.362 0.365
H -0.223 0.683 0.398
H 1.472 0.920 3.718
C -2.061 2.944 3.654
N -0.418 -2.236 -2.871
H -0.363 2.967 0.874
O -1.363 -2.992 -4.803
H -0.571 -4.915 -2.490
H 0.897 -4.565 -3.376
C -0.187 -4.612 -3.462
N -1.847 3.348 2.363
C 0.301 -1.261 -1.228
N 0.290 -2.466 -1.755
O 1.302 2.488 -0.640
C -0.729 -3.270 -3.831
H -2.399 4.024 1.870
N -0.813 -0.978 -3.015
SMILES: CC(=O)n1nnc(O[C@@H](/C=C\c2cc[nH]c2)C(=O)O)n1